**Conformers, computed (isolated molecules, atoms numbered as in the SMILES, hydrogens last, from a machine-learned potential, ±0.004 eV)**

**CN(C)[C@H]1CCCC[C@@H]1Cc1ccccc1**

conformer	shape	relative energy (eV)
1	C1-N2-C4-C5 71°; C8-C9-C10-C11 63°; C9-C10-C11-C12 -105°; N2 on C4 equatorial; C10 on C9 equatorial	0.000
2	C1-N2-C4-C5 -56°; C8-C9-C10-C11 149°; C9-C10-C11-C12 -67°; N2 on C4 equatorial; C10 on C9 equatorial	0.038
3	C1-N2-C4-C5 180°; C8-C9-C10-C11 68°; C9-C10-C11-C12 74°; N2 on C4 axial; C10 on C9 axial	0.101
4	C1-N2-C4-C5 -81°; C8-C9-C10-C11 59°; C9-C10-C11-C12 -109°; N2 on C4 equatorial; C10 on C9 equatorial	0.106
5	C1-N2-C4-C5 -52°; C8-C9-C10-C11 68°; C9-C10-C11-C12 72°	0.222

**CN(C)[C@H]1CCCC[C@H]1N**

conformer	shape	relative energy (eV)
1	C1-N2-C4-C5 172°; C8-C9-N10-H27 49°; N2 on C4 equatorial; N10 on C9 axial	0.000
2	C1-N2-C4-C5 -56°; C8-C9-N10-H27 -168°; N2 on C4 equatorial; N10 on C9 axial	0.104
3	C1-N2-C4-C5 173°; C8-C9-N10-H27 180°; N2 on C4 axial; N10 on C9 equatorial	0.143
4	C1-N2-C4-C5 145°; C8-C9-N10-H27 -62°; N2 on C4 axial; N10 on C9 equatorial	0.151
5	C1-N2-C4-C5 85°; C8-C9-N10-H27 88°; N2 on C4 axial; N10 on C9 equatorial	0.181

**CN(C)[C@H]1CCCC[C@@H]1N**

conformer	shape	relative energy (eV)
1	C1-N2-C4-C5 75°; C8-C9-N10-H27 -169°; N2 on C4 equatorial; N10 on C9 equatorial	0.000
2	C1-N2-C4-C5 148°; C8-C9-N10-H27 -63°; N2 on C4 equatorial; N10 on C9 equatorial	0.127
3	C1-N2-C4-C5 78°; C8-C9-N10-H27 69°	0.241
4	C1-N2-C4-C5 83°; C8-C9-N10-H27 -61°; N2 on C4 equatorial; N10 on C9 equatorial	0.289
5	C1-N2-C4-C5 65°; C8-C9-N10-H27 -50°	0.304

**CN(C)[C@H]1CCCC[C@H]1N(C)C**

conformer	shape	relative energy (eV)
1	C1-N2-C4-C5 28°; C8-C9-N10-C11 36°; N2 on C4 axial; N10 on C9 equatorial	0.000
2	C1-N2-C4-C5 -83°; C8-C9-N10-C11 -57°; N2 on C4 axial; N10 on C9 equatorial	0.042
3	C1-N2-C4-C5 79°; C8-C9-N10-C11 44°; N2 on C4 equatorial; N10 on C9 axial	0.083
4	C1-N2-C4-C5 -69°; C8-C9-N10-C11 -55°	0.147

**CN(C)[C@H]1CCCC[C@@H]1N(C)C**

conformer	shape	relative energy (eV)
1	C1-N2-C4-C5 75°; C8-C9-N10-C11 -81°; N2 on C4 equatorial; N10 on C9 equatorial	0.000
2	C1-N2-C4-C5 -66°; C8-C9-N10-C11 -66°; N2 on C4 equatorial; N10 on C9 equatorial	0.023
3	C1-N2-C4-C5 -51°; C8-C9-N10-C11 88°; N2 on C4 equatorial; N10 on C9 equatorial	0.197
4	C1-N2-C4-C5 44°; C8-C9-N10-C11 168°	0.214
5	C1-N2-C4-C5 49°; C8-C9-N10-C11 -74°	0.231

**COC(=O)[C@H]1CCCC[C@@H]1C(C)(C)C**

conformer	shape	relative energy (eV)
1	C1-O2-C3-O4 -1°; O2-C3-C5-C6 113°; C9-C10-C11-C12 169°; C3 on C5 equatorial; C11 on C10 equatorial	0.000
2	C1-O2-C3-O4 2°; O2-C3-C5-C6 -64°; C9-C10-C11-C12 -74°; C3 on C5 equatorial; C11 on C10 equatorial	0.006
3	C1-O2-C3-O4 1°; O2-C3-C5-C6 90°; C9-C10-C11-C12 -175°	0.115
4	C1-O2-C3-O4 0°; O2-C3-C5-C6 96°; C9-C10-C11-C12 -174°	0.153
5	C1-O2-C3-O4 -1°; O2-C3-C5-C6 175°; C9-C10-C11-C12 50°	0.163